Distorted molecules: calculated positions (Å) and forces (kcal/mol/Å, ±0.2); atoms in the order of the SMILES, hydrogens last

COCc1ncccc1CCl

Energy above the relaxed shape: 17.8 kcal/mol

21
positions, forces
C 1.635 -2.109 -0.815 17.2 44.5 -4.6
O 0.413 -1.704 -1.480 23.1 30.3 -3.3
C 0.386 -0.207 -1.724 18.7 -44.0 70.9
C 0.255 0.470 -0.333 -40.5 -13.4 -10.0
N 1.255 1.221 0.107 8.8 1.8 -20.3
C 1.113 1.923 1.224 -1.5 6.1 25.1
C -0.024 1.867 2.024 41.8 -4.9 -6.7
C -0.984 1.000 1.590 -91.0 -6.4 47.2
C -0.972 0.292 0.422 63.1 30.2 -33.9
C -2.117 -0.464 -0.107 22.7 -46.8 16.7
Cl -3.139 0.384 -1.192 -17.1 23.0 -27.6
H 1.704 -1.643 0.225 -1.2 -15.1 -29.6
H 2.553 -1.763 -1.422 -30.2 -9.4 20.7
H 1.679 -3.186 -0.753 -8.0 -4.2 0.1
H -0.499 -0.070 -2.294 -9.9 6.6 -15.9
H 1.323 0.141 -2.145 -1.3 -2.8 -10.8
H 1.939 2.536 1.580 1.9 -3.5 -10.5
H 0.008 2.346 2.994 -10.9 2.2 -4.3
H -1.940 0.917 2.208 30.1 1.1 -16.7
H -2.750 -0.763 0.703 -6.4 -6.1 12.5
H -1.723 -1.377 -0.588 -9.3 10.6 1.0

COC(=O)c1cc(Cl)[nH]n1

Energy above the relaxed shape: 67.0 kcal/mol

15
positions, forces
C -2.714 0.678 0.924 -191.4 58.9 143.2
O -1.527 0.818 0.475 50.3 106.9 -51.3
C -0.820 -0.175 0.447 98.3 -236.2 -3.1
O -1.109 -1.387 0.878 10.1 124.5 -30.4
C 0.507 -0.088 -0.272 -62.1 41.3 32.2
C 1.423 -1.054 -0.290 100.0 -181.2 23.6
C 2.598 -0.594 -0.901 -53.2 66.8 -15.6
Cl 4.161 -1.143 -1.390 -25.2 2.9 10.2
N 2.144 0.748 -1.256 55.5 -127.5 22.8
N 0.994 1.004 -0.820 -70.5 54.7 6.4
H -3.360 -0.075 0.548 -0.5 -16.7 -27.4
H -3.334 1.722 0.925 40.2 -54.5 -11.2
H -2.761 0.421 2.065 12.2 9.0 -40.0
H 1.413 -2.232 0.128 -10.2 86.7 -26.1
H 2.724 1.409 -1.591 46.5 64.5 -33.2

C[C@@H](N)Cc1ccccc1

Energy above the relaxed shape: 16.1 kcal/mol

23
positions, forces
C -1.902 2.504 -0.587 -0.4 0.7 0.0
C -1.251 1.243 -0.053 0.1 0.0 1.1
N -2.140 0.110 -0.302 0.4 0.0 -0.5
C 0.087 0.983 -0.747 0.0 -0.3 -0.7
C 0.795 -0.221 -0.191 -0.5 0.9 0.1
C 0.727 -1.458 -0.832 5.8 -1.0 9.6
C 1.334 -2.582 -0.279 30.7 -26.3 40.8
C 2.077 -2.589 0.978 -115.0 212.5 -105.2
C 2.099 -1.254 1.573 13.5 -55.3 -0.6
C 1.492 -0.134 1.017 0.3 -10.8 -3.7
H -2.869 2.673 -0.111 0.5 -0.1 -0.1
H -1.276 3.376 -0.396 -0.1 -0.4 -0.1
H -2.065 2.414 -1.660 -0.1 -0.1 -0.2
H -1.044 1.381 1.018 -0.2 -0.1 -0.3
H -3.022 0.250 0.171 -0.4 0.1 0.1
H -1.737 -0.741 0.071 0.1 -0.3 0.2
H -0.108 0.843 -1.812 0.1 0.1 0.0
H 0.715 1.868 -0.633 0.2 0.1 0.3
H 0.190 -1.538 -1.768 0.5 -1.4 0.3
H 1.270 -3.532 -0.790 -3.0 0.3 -5.0
H 2.490 -3.355 1.357 66.6 -123.2 60.8
H 2.635 -1.168 2.508 0.0 5.5 2.1
H 1.559 0.821 1.523 0.8 -1.0 0.9

C1CC([C@H]2C[C@H]2C2CCC2)C1

Energy above the relaxed shape: 39.3 kcal/mol

29
positions, forces
C 3.386 -0.402 -0.642 5.2 3.4 -39.0
C 2.532 -1.674 -0.644 2.2 -11.2 -19.8
C 1.309 -0.801 -0.339 25.7 5.7 6.9
C 0.035 -1.157 -0.901 -41.4 -16.4 -13.1
C -0.976 -2.016 -0.193 9.1 13.5 47.8
C -1.257 -0.560 -0.428 -51.1 7.4 -32.1
C -1.371 0.452 0.689 4.3 -30.4 -5.2
C -1.191 1.847 0.292 -2.2 104.7 23.0
C -2.231 2.360 1.482 -78.0 -100.5 -223.2
C -2.759 0.811 1.286 33.3 19.8 10.5
C 2.089 0.380 -0.948 -9.6 66.6 48.4
H 3.857 -0.167 0.317 -8.8 -0.9 -2.9
H 4.130 -0.344 -1.431 6.9 0.3 2.7
H 2.849 -2.435 0.019 -0.4 -18.1 23.1
H 2.431 -2.195 -1.633 4.2 20.2 12.9
H 1.236 -0.641 0.718 -0.5 -0.2 16.5
H 0.050 -1.390 -1.942 3.4 3.8 -16.9
H -1.549 -2.789 -0.633 -6.7 -9.2 -18.7
H -0.789 -2.220 0.864 5.1 -1.6 -6.3
H -2.060 -0.382 -1.239 33.4 -2.8 27.0
H -0.654 0.224 1.476 -3.4 -5.1 6.4
H -1.638 2.081 -0.672 -4.6 -3.0 -1.5
H -0.249 2.439 0.337 -3.1 -24.2 -2.9
H -2.940 3.113 1.200 -4.9 9.0 -0.6
H -1.826 2.489 2.307 87.4 27.1 172.1
H -2.942 0.252 2.178 -15.7 -5.3 13.6
H -3.539 0.693 0.544 -4.2 4.4 0.4
H 1.995 1.426 -0.367 0.8 -50.5 -30.2
H 1.787 0.570 -1.984 13.7 -6.3 1.3